# Conformers of CS[C@]1(N[C@H](O)[C@@]23N[C@@H]2CCCCO3)CC[C@H](Cl)C1, calculated (gas phase, atoms numbered as in the SMILES, hydrogens last, from a machine-learned potential, ±0.1 kcal/mol)

| conformer | shape | energy above the lowest (kcal/mol) |
| --- | --- | --- |
| 1 | C1-S2-C3-N4 -59°; S2-C3-N4-C5 -44°; C3-N4-C5-O6 -73°; N4-C5-O6-H25 96°; N4-C5-C7-N8 81°; hydrogen bond N4-H···O14 2.20 Å | 0.00 |
| 2 | C1-S2-C3-N4 175°; S2-C3-N4-C5 -67°; C3-N4-C5-O6 -95°; N4-C5-O6-H25 -72°; N4-C5-C7-N8 90°; hydrogen bond N4-H···O14 2.21 Å; hydrogen bond O6-H···N8 2.22 Å | 1.04 |
| 3 | C1-S2-C3-N4 -67°; S2-C3-N4-C5 -58°; C3-N4-C5-O6 -97°; N4-C5-O6-H25 -17°; N4-C5-C7-N8 79° | 1.07 |
| 4 | C1-S2-C3-N4 -172°; S2-C3-N4-C5 68°; C3-N4-C5-O6 -122°; N4-C5-O6-H25 33°; N4-C5-C7-N8 69° | 2.22 |
| 5 | C1-S2-C3-N4 64°; S2-C3-N4-C5 -173°; C3-N4-C5-O6 -72°; N4-C5-O6-H25 -172°; N4-C5-C7-N8 -52°; hydrogen bond O6-H···O14 2.19 Å | 2.96 |